## Computed geometry of CNc1ncnc2cnnc(/N=C\c3ncnc(C(=O)OC)n3)c12, C13H11N9O2 (isolated molecules, Å, at the energy minimum)

35
CNc1ncnc2cnnc(/N=C\c3ncnc(C(=O)OC)n3)c12 C13H11N9O2
H 0.257 -0.489 4.979
N -1.984 1.649 -1.408
C -1.357 0.135 0.839
C -2.106 -0.426 -0.191
N -1.189 2.176 -0.443
N 1.416 0.953 -0.757
C 1.746 2.117 -0.196
C -2.387 0.409 -1.304
N -1.574 -1.950 1.999
H 0.212 -1.977 4.013
C -0.317 -1.059 4.256
H 3.790 3.355 -2.347
H 0.847 -3.074 -2.626
N -0.007 2.060 1.532
N 2.607 2.999 -0.693
H -0.070 -2.146 -3.826
H -2.571 -3.408 0.955
C 3.098 2.662 -1.889
C -1.129 -0.697 1.988
H -2.983 0.022 -2.119
N -2.561 -1.707 -0.175
C 1.144 2.431 1.129
C -2.244 -2.376 0.913
N -0.485 -0.245 3.070
O 0.511 -1.086 -2.139
C -0.870 1.445 0.601
C 1.622 -0.559 -2.648
C 1.973 0.733 -1.940
N 2.816 1.553 -2.566
H 1.770 3.004 1.805
H -0.217 0.726 3.076
H -1.280 -1.329 4.686
H -0.836 -2.577 -2.265
C 0.089 -2.308 -2.763
O 2.269 -1.018 -3.547

Rotational constants (GHz): 0.355, 0.225, 0.179